## Tautomeric equilibria (computed, isolated molecules, 298.15 K, machine-learned potential, ±2 kJ/mol)

| tautomer A | tautomer B | ΔH (A to B) (kJ/mol) | ΔG (A to B) (kJ/mol) |
| --- | --- | --- | --- |
| O=[N+]([O-])c1nc(C(F)(F)F)c[nH]1 | O=[N+]([O-])c1ncc(C(F)(F)F)[nH]1 | 8 | 8 |
| O=[N+]([O-])c1nc(CO)c[nH]1 | O=[N+]([O-])c1ncc(CO)[nH]1 | 2 | 2 |
| O=[N+]([O-])c1nc(Cc2ccccc2)c[nH]1 | O=[N+]([O-])c1ncc(Cc2ccccc2)[nH]1 | 2 | 2 |
| OCc1c[nH]c(C(F)(F)F)n1 | OCc1cnc(C(F)(F)F)[nH]1 | 2 | 2 |
| OCc1c[nH]c(Cl)n1 | OCc1cnc(Cl)[nH]1 | 2 | 2 |
| OCc1c[nH]c(S)n1 | OCc1cnc(S)[nH]1 | 2 | 3 |
| OCc1c[nH]c(S)n1 | OCc1c[nH]c(=S)[nH]1 | -24 | -18 |
| OCc1nc(-c2ccccc2)c[nH]1 | OCc1ncc(-c2ccccc2)[nH]1 | 5 | 4 |
| OCc1nc(C(F)(F)F)c[nH]1 | OCc1ncc(C(F)(F)F)[nH]1 | 8 | 7 |